Deprotonation enthalpies, calculated (gas phase, 298.15 K, machine-learned potential, ±1.8 kJ/mol):

CNc1ccnnc1:

ion formed: atom | deprotonation enthalpy (kJ/mol)
C[N-]c1ccnnc1: N | 1460.6

CNc1ccnnn1:

C[N-]c1ccnnn1: N | 1450.6

CNc1ccno1:

C[N-]c1ccno1: N | 1479.8

CNc1ccns1:

C[N-]c1ccns1: N | 1465.5

CNc1ccoc1:

C[N-]c1ccoc1: N | 1552.5

CNc1ccsc1:

C[N-]c1ccsc1: N | 1534.4

CNc1ccsn1:

C[N-]c1ccsn1: N | 1511.3

CNc1cn[nH]n1:

CNc1cn[n-]n1: N | 1455.9
C[N-]c1cn[nH]n1: N | 1528.9